Calculated forces (±0.009 eV/Å), one bond to hydrogen stretched or pressed. Atoms in the order of the SMILES, hydrogens last

molecule                                    bond    relaxed length (Å)  length (Å)  force on H, away from its neighbour (eV/Å)  energy above the relaxed shape (eV)
C=C(C)N[C@H](CCO)C(=O)O                     C7–H22  1.094               0.962       6.206                                       0.357
CC(=O)[C@H]1O[C@@H]1c1ccc([N+](=O)[O-])cc1  C1–H16  1.084               1.410       -4.690                                      1.028
O=C(CC(F)(F)F)OCCl                          C9–H13  1.081               1.190       -2.772                                      0.167
C=C(/C=C/C)CCO                              C5–H15  1.089               1.416       -4.515                                      0.999